Calculated reaction energies (gas phase, 298.15 K, from a machine-learned potential, ±0.8 kcal/mol):

reaction: type; reaction enthalpy (kcal/mol); Gibbs energy of reaction (kcal/mol)
- Fc1ccc(C2COO2)cc1 + O[N+](=O)[O-] → O=[N+]([O-])c1cc(F)ccc1C1COO1 + O: nitration of the aromatic ring with nitric acid; -27.9; -25.9
- CC(=O)NCC(=O)c1cccc(C(F)(F)F)c1 + O[N+](=O)[O-] → CC(=O)NCC(=O)c1ccc([N+](=O)[O-])c(C(F)(F)F)c1 + O: nitration of the aromatic ring with nitric acid; -20.4; -18.7
- CCOC(=O)NCC1CC1 + O → CCO + O=C(O)NCC1CC1: hydrolysis of the C(=O)-O bond; 3.9; 2.3
- C1CCC2c3snnc3CC2C1 + ClCl → ClC1c2nnsc2C2CCCCC12 + Cl: chlorination of a saturated carbon; -28.3; -27.7